# Conformers (calculated, gas phase, atoms numbered as in the SMILES, hydrogens last, ±0.004 eV)

## NNc1cccn1C(=O)O[C@H]1CCCCCN1

conformer,shape,ΔE (eV)
1,H18-N1-N2-C3 -36°; N1-N2-C3-C4 -22°; C6-N7-C8-O9 173°; N7-C8-O10-C11 177°; C8-O10-C11-C12 166°; hydrogen bond N2-H···O9 2.05 Å,0.000
2,H18-N1-N2-C3 -81°; N1-N2-C3-C4 19°; C6-N7-C8-O9 7°; N7-C8-O10-C11 -176°; C8-O10-C11-C12 81°,0.128
3,H18-N1-N2-C3 -34°; N1-N2-C3-C4 -21°; C6-N7-C8-O9 -5°; N7-C8-O10-C11 176°; C8-O10-C11-C12 86°,0.207
4,H18-N1-N2-C3 -81°; N1-N2-C3-C4 -104°; C6-N7-C8-O9 1°; N7-C8-O10-C11 174°; C8-O10-C11-C12 93°,0.219
5,H18-N1-N2-C3 35°; N1-N2-C3-C4 22°; C6-N7-C8-O9 -174°; N7-C8-O10-C11 -179°; C8-O10-C11-C12 82°; hydrogen bond N2-H···O9 2.04 Å,0.269

## CSCC(F)(F)F

conformer,shape,ΔE (eV)
1,C1-S2-C3-C4 81°; S2-C3-C4-F5 61°,0.000
2,C1-S2-C3-C4 180°; S2-C3-C4-F5 -180°,0.087

## CC(C)(C)CCCCC(=O)O

conformer,shape,ΔE (eV)
1,C1-C2-C5-C6 180°; C2-C5-C6-C7 -180°; C5-C6-C7-C8 -180°; C6-C7-C8-C9 70°; C7-C8-C9-O10 15°,0.000
2,C1-C2-C5-C6 -60°; C2-C5-C6-C7 -179°; C5-C6-C7-C8 179°; C6-C7-C8-C9 59°; C7-C8-C9-O10 -119°,0.026
3,C1-C2-C5-C6 -60°; C2-C5-C6-C7 -174°; C5-C6-C7-C8 -63°; C6-C7-C8-C9 -66°; C7-C8-C9-O10 -19°,0.030
4,C1-C2-C5-C6 -60°; C2-C5-C6-C7 -175°; C5-C6-C7-C8 -65°; C6-C7-C8-C9 -174°; C7-C8-C9-O10 -4°,0.037
5,C1-C2-C5-C6 -61°; C2-C5-C6-C7 -180°; C5-C6-C7-C8 180°; C6-C7-C8-C9 -178°; C7-C8-C9-O10 97°,0.038

## C#Cc1nnn(P(C)C)c1O[C@H]1CCC[C@H](F)C1

conformer,shape,ΔE (eV)
1,N5-N6-P7-C8 -47°; N6-C10-O11-C12 -150°; C10-O11-C12-C13 61°; O11 on C12 axial; F17 on C16 equatorial,0.000
2,N5-N6-P7-C8 49°; N6-C10-O11-C12 -167°; C10-O11-C12-C13 71°; O11 on C12 equatorial; F17 on C16 axial,0.002
3,N5-N6-P7-C8 -51°; N6-C10-O11-C12 173°; C10-O11-C12-C13 163°; O11 on C12 equatorial; F17 on C16 axial,0.022
4,N5-N6-P7-C8 49°; N6-C10-O11-C12 175°; C10-O11-C12-C13 162°; O11 on C12 equatorial; F17 on C16 axial,0.022
5,N5-N6-P7-C8 -47°; N6-C10-O11-C12 -80°; C10-O11-C12-C13 168°; O11 on C12 equatorial; F17 on C16 axial,0.058

## C#Cc1nnn(P(C)C)c1O[C@H]1CCC[C@@H](F)C1

conformer,shape,ΔE (eV)
1,N5-N6-P7-C8 -45°; N6-C10-O11-C12 151°; C10-O11-C12-C13 -179°; O11 on C12 axial; F17 on C16 axial,0.000
2,N5-N6-P7-C8 -49°; N6-C10-O11-C12 -170°; C10-O11-C12-C13 73°; O11 on C12 equatorial; F17 on C16 equatorial,0.024
3,N5-N6-P7-C8 128°; N6-C10-O11-C12 -171°; C10-O11-C12-C13 74°; O11 on C12 equatorial; F17 on C16 equatorial,0.065